# Conformers (computed, gas phase, atoms numbered as in the SMILES, hydrogens last, from a machine-learned potential, ±0.4 kJ/mol)

## CC(C)[C@@H](C(C)(C)[C@@H]1[C@H](Cl)CN[C@@H]1C(=O)O)S(C)(=O)=O

| conformer | shape | ΔE (kJ/mol) |
| --- | --- | --- |
| 1 | C1-C2-C4-C5 -97°; C2-C4-C5-C6 -57°; C4-C5-C8-C9 -167°; N12-C13-C14-O15 161°; C13-C14-O16-H41 3°; hydrogen bond O16-H···N12 1.93 Å | 0.0 |
| 2 | C1-C2-C4-C5 115°; C2-C4-C5-C6 -154°; C4-C5-C8-C9 -53°; N12-C13-C14-O15 161°; C13-C14-O16-H41 3°; hydrogen bond O16-H···N12 1.91 Å | 16.5 |
| 3 | C1-C2-C4-C5 -95°; C2-C4-C5-C6 52°; C4-C5-C8-C9 -149°; N12-C13-C14-O15 156°; C13-C14-O16-H41 4°; hydrogen bond O16-H···N12 1.93 Å | 28.2 |

## CC(C)[C@@H](C(C)(C)[C@H]1[C@@H](C(=O)O)NC[C@@H]1Cl)S(C)(=O)=O

| conformer | shape | ΔE (kJ/mol) |
| --- | --- | --- |
| 1 | C1-C2-C4-C5 136°; C2-C4-C5-C6 50°; C4-C5-C8-C9 156°; C8-C9-C10-O11 72°; C9-C10-O12-H37 -179° | 0.0 |
| 2 | C1-C2-C4-C5 140°; C2-C4-C5-C6 161°; C4-C5-C8-C9 -84°; C8-C9-C10-O11 56°; C9-C10-O12-H37 176° | 1.2 |
| 3 | C1-C2-C4-C5 140°; C2-C4-C5-C6 45°; C4-C5-C8-C9 178°; C8-C9-C10-O11 111°; C9-C10-O12-H37 -179° | 5.8 |
| 4 | C1-C2-C4-C5 138°; C2-C4-C5-C6 46°; C4-C5-C8-C9 68°; C8-C9-C10-O11 47°; C9-C10-O12-H37 -176° | 6.1 |
| 5 | C1-C2-C4-C5 143°; C2-C4-C5-C6 48°; C4-C5-C8-C9 -47°; C8-C9-C10-O11 105°; C9-C10-O12-H37 180° | 14.4 |

## CC(C)[C@@H]([C@H](C)Cl)[P@](CN)c1onc(C(N)=O)c1S(N)(=O)=O

| conformer | shape | ΔE (kJ/mol) |
| --- | --- | --- |
| 1 | C1-C2-C4-C5 -92°; C2-C4-C5-C6 53°; C2-C4-P8-C9 168°; C4-P8-C9-N10 -34°; P8-C9-N10-H37 -55°; hydrogen bond N20-H···O17 1.96 Å | 0.0 |
| 2 | C1-C2-C4-C5 74°; C2-C4-C5-C6 -141°; C2-C4-P8-C9 175°; C4-P8-C9-N10 -53°; P8-C9-N10-H37 171°; hydrogen bond N20-H···O17 2.07 Å | 0.5 |
| 3 | C1-C2-C4-C5 80°; C2-C4-C5-C6 -52°; C2-C4-P8-C9 -111°; C4-P8-C9-N10 179°; P8-C9-N10-H37 -50°; hydrogen bond N20-H···O17 2.09 Å | 4.2 |
| 4 | C1-C2-C4-C5 -175°; C2-C4-C5-C6 34°; C2-C4-P8-C9 -86°; C4-P8-C9-N10 -178°; P8-C9-N10-H37 68°; hydrogen bond N20-H···O17 2.12 Å | 5.8 |
| 5 | C1-C2-C4-C5 56°; C2-C4-C5-C6 45°; C2-C4-P8-C9 148°; C4-P8-C9-N10 -169°; P8-C9-N10-H37 66°; hydrogen bond N20-H···O17 1.97 Å | 7.8 |